# Conformers, computed (gas phase, atoms numbered as in the SMILES, hydrogens last, ±0.1 kcal/mol)

## CN[C@@]12CC[C@]3(C(=O)O)O[C@@](C#N)(N(C)C)C[C@@]13CCN2

conformer: shape, ΔE (kcal/mol)
- 1: C1-N2-C3-C4 178°; C5-C6-C7-O8 100°; C6-C7-O9-H30 180°; O10-C11-N14-C15 180°; hydrogen bond N2-H···O8 2.09 Å, 0.00
- 2: C1-N2-C3-C4 57°; C5-C6-C7-O8 11°; C6-C7-O9-H30 6°; O10-C11-N14-C15 -59°; hydrogen bond O9-H···N14 1.73 Å, 2.47
- 3: C1-N2-C3-C4 175°; C5-C6-C7-O8 101°; C6-C7-O9-H30 180°; O10-C11-N14-C15 180°; hydrogen bond N2-H···O8 2.04 Å, 2.49
- 4: C1-N2-C3-C4 176°; C5-C6-C7-O8 82°; C6-C7-O9-H30 -17°; O10-C11-N14-C15 175°; hydrogen bond N2-H···O8 2.01 Å; hydrogen bond O9-H···O10 2.00 Å, 3.34
- 5: C1-N2-C3-C4 179°; C5-C6-C7-O8 86°; C6-C7-O9-H30 -13°; O10-C11-N14-C15 84°; hydrogen bond N2-H···O8 2.06 Å; hydrogen bond O9-H···O10 1.98 Å, 4.02

## CN[C@@]12CC[C@]3(C(=O)O)O[C@@](C#N)(N(C)C)C[C@]13CCN2

- 1: C1-N2-C3-C4 60°; C5-C6-C7-O8 45°; C6-C7-O9-H30 6°; O10-C11-N14-C15 60°; hydrogen bond N2-H···O8 2.00 Å; hydrogen bond O9-H···O10 1.86 Å, 0.00
- 2: C1-N2-C3-C4 70°; C5-C6-C7-O8 32°; C6-C7-O9-H30 -177°; O10-C11-N14-C15 -54°; hydrogen bond N2-H···O8 2.08 Å, 0.23
- 3: C1-N2-C3-C4 72°; C5-C6-C7-O8 23°; C6-C7-O9-H30 -177°; O10-C11-N14-C15 59°; hydrogen bond N2-H···O8 2.15 Å, 1.14
- 4: C1-N2-C3-C4 65°; C5-C6-C7-O8 -13°; C6-C7-O9-H30 176°; O10-C11-N14-C15 -50°, 1.80